**Conformers, computed (gas phase, atoms numbered as in the SMILES, hydrogens last, ±0.4 kJ/mol)**

O=S(=O)(Nc1nnc[nH]1)[C@@H]1CCC[C@@H](/C=N/O)C1

conformer  shape                                                                                                                                                                           energy above the lowest (kJ/mol)
1          O1-S2-N4-C5 45°; S2-N4-C5-N6 134°; O1-S2-C10-C11 -45°; C13-C14-C15-N16 126°; C15-N16-O17-H31 -179°; S2 on C10 equatorial; C15 on C14 axial; hydrogen bond N9-H···O1 2.22 Å      0.00
2          O1-S2-N4-C5 38°; S2-N4-C5-N6 142°; O1-S2-C10-C11 70°; C13-C14-C15-N16 126°; C15-N16-O17-H31 -177°; S2 on C10 equatorial; C15 on C14 axial; hydrogen bond N9-H···O1 2.15 Å       0.77
3          O1-S2-N4-C5 -169°; S2-N4-C5-N6 -140°; O1-S2-C10-C11 -174°; C13-C14-C15-N16 125°; C15-N16-O17-H31 -179°; S2 on C10 equatorial; C15 on C14 axial; hydrogen bond N9-H···O3 2.17 Å  1.77
4          O1-S2-N4-C5 48°; S2-N4-C5-N6 132°; O1-S2-C10-C11 -44°; C13-C14-C15-N16 -5°; C15-N16-O17-H31 -180°; S2 on C10 equatorial; C15 on C14 axial; hydrogen bond N9-H···O1 2.25 Å       2.88
5          O1-S2-N4-C5 179°; S2-N4-C5-N6 -130°; O1-S2-C10-C11 77°; C13-C14-C15-N16 121°; C15-N16-O17-H31 -180°; S2 on C10 axial; C15 on C14 equatorial; hydrogen bond N9-H···O3 2.26 Å     5.29

O=S(=O)(Nc1nnc[nH]1)[C@@H]1CCC[C@@H](/C=N\O)C1

conformer  shape                                                                                                                                                                          energy above the lowest (kJ/mol)
1          O1-S2-N4-C5 49°; S2-N4-C5-N6 132°; O1-S2-C10-C11 86°; C13-C14-C15-N16 -175°; C15-N16-O17-H31 -166°; S2 on C10 equatorial; C15 on C14 axial; hydrogen bond N9-H···O1 2.27 Å     0.00
2          O1-S2-N4-C5 -177°; S2-N4-C5-N6 -133°; O1-S2-C10-C11 -55°; C13-C14-C15-N16 -163°; C15-N16-O17-H31 178°; S2 on C10 equatorial; C15 on C14 axial; hydrogen bond N9-H···O3 2.23 Å  2.14
3          O1-S2-N4-C5 169°; S2-N4-C5-N6 140°; O1-S2-C10-C11 -166°; C13-C14-C15-N16 -158°; C15-N16-O17-H31 177°; S2 on C10 axial; C15 on C14 equatorial; hydrogen bond N9-H···O3 2.14 Å   3.23
4          O1-S2-N4-C5 126°; S2-N4-C5-N6 -129°; O1-S2-C10-C11 -56°; C13-C14-C15-N16 -148°; C15-N16-O17-H31 176°; S2 on C10 axial; C15 on C14 equatorial; hydrogen bond N9-H···O17 2.04 Å  7.12
5          O1-S2-N4-C5 -40°; S2-N4-C5-N6 -138°; O1-S2-C10-C11 55°; C13-C14-C15-N16 -159°; C15-N16-O17-H31 179°; S2 on C10 axial; C15 on C14 equatorial; hydrogen bond N9-H···O1 2.19 Å    8.90

O=S(=O)(Nc1nnc[nH]1)[C@@H]1CCC[C@H](/C=N/O)C1

conformer  shape                                                                                                                                                                              energy above the lowest (kJ/mol)
1          O1-S2-N4-C5 -178°; S2-N4-C5-N6 -130°; O1-S2-C10-C11 -56°; C13-C14-C15-N16 120°; C15-N16-O17-H31 180°; S2 on C10 equatorial; C15 on C14 equatorial; hydrogen bond N9-H···O3 2.26 Å  0.00
2          O1-S2-N4-C5 53°; S2-N4-C5-N6 128°; O1-S2-C10-C11 -171°; C13-C14-C15-N16 120°; C15-N16-O17-H31 -180°; S2 on C10 equatorial; C15 on C14 equatorial; hydrogen bond N9-H···O1 2.29 Å   0.88
3          O1-S2-N4-C5 178°; S2-N4-C5-N6 -130°; O1-S2-C10-C11 71°; C13-C14-C15-N16 117°; C15-N16-O17-H31 -179°; S2 on C10 equatorial; C15 on C14 equatorial; hydrogen bond N9-H···O3 2.27 Å   1.97
4          O1-S2-N4-C5 53°; S2-N4-C5-N6 128°; O1-S2-C10-C11 -172°; C13-C14-C15-N16 -2°; C15-N16-O17-H31 -180°; S2 on C10 equatorial; C15 on C14 equatorial; hydrogen bond N9-H···O1 2.29 Å    2.34
5          O1-S2-N4-C5 -40°; S2-N4-C5-N6 -140°; O1-S2-C10-C11 55°; C13-C14-C15-N16 119°; C15-N16-O17-H31 -179°; S2 on C10 equatorial; C15 on C14 equatorial; hydrogen bond N9-H···O1 2.18 Å   3.44